## Calculated conformers (isolated molecules, atoms numbered as in the SMILES, hydrogens last, ±0.4 kJ/mol)

### C=C(/C=C\C1CC1)CCl

| conformer | shape | energy above the lowest (kJ/mol) |
| --- | --- | --- |
| 1 | C1-C2-C3-C4 -44°; C3-C4-C5-C6 136°; C1-C2-C8-Cl9 117° | 0.00 |
| 2 | C1-C2-C3-C4 41°; C3-C4-C5-C6 159°; C1-C2-C8-Cl9 111° | 0.44 |
| 3 | C1-C2-C3-C4 178°; C3-C4-C5-C6 153°; C1-C2-C8-Cl9 106° | 1.26 |
| 4 | C1-C2-C3-C4 38°; C3-C4-C5-C6 49°; C1-C2-C8-Cl9 -116° | 6.54 |

### C=C(/C=C/C1CC1)Oc1ccccc1

| conformer | shape | energy above the lowest (kJ/mol) |
| --- | --- | --- |
| 1 | C1-C2-C3-C4 180°; C3-C4-C5-C6 147°; C1-C2-O8-C9 0°; C2-O8-C9-C10 -92° | 0.00 |
| 2 | C1-C2-C3-C4 -175°; C3-C4-C5-C6 144°; C1-C2-O8-C9 -108°; C2-O8-C9-C10 12° | 2.24 |
| 3 | C1-C2-C3-C4 180°; C3-C4-C5-C6 18°; C1-C2-O8-C9 4°; C2-O8-C9-C10 84° | 5.95 |
| 4 | C1-C2-C3-C4 -178°; C3-C4-C5-C6 15°; C1-C2-O8-C9 -1°; C2-O8-C9-C10 94° | 7.33 |
| 5 | C1-C2-C3-C4 27°; C3-C4-C5-C6 144°; C1-C2-O8-C9 4°; C2-O8-C9-C10 81° | 11.54 |

### C=C(/C=C\C1CC1)Oc1ccccc1

| conformer | shape | energy above the lowest (kJ/mol) |
| --- | --- | --- |
| 1 | C1-C2-C3-C4 179°; C3-C4-C5-C6 -148°; C1-C2-O8-C9 1°; C2-O8-C9-C10 88° | 0.00 |
| 2 | C1-C2-C3-C4 -43°; C3-C4-C5-C6 -155°; C1-C2-O8-C9 131°; C2-O8-C9-C10 153° | 4.55 |
| 3 | C1-C2-C3-C4 42°; C3-C4-C5-C6 -135°; C1-C2-O8-C9 3°; C2-O8-C9-C10 -95° | 5.24 |

### C=C(/C=C/C1CC1)P(C)C

| conformer | shape | energy above the lowest (kJ/mol) |
| --- | --- | --- |
| 1 | C1-C2-C3-C4 169°; C3-C4-C5-C6 -21°; C1-C2-P8-C9 9° | 0.00 |
| 2 | C1-C2-C3-C4 171°; C3-C4-C5-C6 94°; C1-C2-P8-C9 9° | 0.49 |
| 3 | C1-C2-C3-C4 43°; C3-C4-C5-C6 -144°; C1-C2-P8-C9 123° | 2.75 |
| 4 | C1-C2-C3-C4 -42°; C3-C4-C5-C6 35°; C1-C2-P8-C9 139° | 10.05 |